**Calculated tautomeric equilibria (isolated molecules, 298.15 K, machine-learned potential, ±0.5 kcal/mol)**

{"tautomer_a": "CC(O)=Cc1ccc(Cl)cc1", "tautomer_b": "CC(=O)Cc1ccc(Cl)cc1", "delta_h_a_to_b_kcal_per_mol": -7.0, "delta_g_a_to_b_kcal_per_mol": -7.7}
{"tautomer_a": "C=C(O)Cc1ccc(Cl)cc1", "tautomer_b": "CC(=O)Cc1ccc(Cl)cc1", "delta_h_a_to_b_kcal_per_mol": -11.0, "delta_g_a_to_b_kcal_per_mol": -11.6}
{"tautomer_a": "C=CC(=CO)OC=Cc1ccc([N+](=O)[O-])cc1", "tautomer_b": "C=CC(C=O)OC=Cc1ccc([N+](=O)[O-])cc1", "delta_h_a_to_b_kcal_per_mol": -0.3, "delta_g_a_to_b_kcal_per_mol": -1.1}
{"tautomer_a": "OOC(O)=CCCc1ccccc1", "tautomer_b": "O=C(CCCc1ccccc1)OO", "delta_h_a_to_b_kcal_per_mol": -24.1, "delta_g_a_to_b_kcal_per_mol": -24.0}
{"tautomer_a": "CC(O)=CN=C(N)O", "tautomer_b": "CC(=O)CNC(N)=O", "delta_h_a_to_b_kcal_per_mol": -19.4, "delta_g_a_to_b_kcal_per_mol": -20.4}
{"tautomer_a": "C=C(O)CNC(N)=O", "tautomer_b": "CC(=O)CNC(N)=O", "delta_h_a_to_b_kcal_per_mol": -13.1, "delta_g_a_to_b_kcal_per_mol": -14.6}
{"tautomer_a": "CC(O)=CNC(=N)O", "tautomer_b": "CC(=O)CNC(N)=O", "delta_h_a_to_b_kcal_per_mol": -27.1, "delta_g_a_to_b_kcal_per_mol": -27.9}
{"tautomer_a": "C=C(O)CNC(=N)O", "tautomer_b": "CC(=O)CNC(N)=O", "delta_h_a_to_b_kcal_per_mol": -25.9, "delta_g_a_to_b_kcal_per_mol": -27.4}
{"tautomer_a": "CC(O)=CCC=C=CC1CC1", "tautomer_b": "CC(=O)CCC=C=CC1CC1", "delta_h_a_to_b_kcal_per_mol": -11.3, "delta_g_a_to_b_kcal_per_mol": -11.4}
{"tautomer_a": "C=C(O)CCC=C=CC1CC1", "tautomer_b": "CC(=O)CCC=C=CC1CC1", "delta_h_a_to_b_kcal_per_mol": -13.6, "delta_g_a_to_b_kcal_per_mol": -13.8}
{"tautomer_a": "COC(=O)C1C=CC=NC1=O", "tautomer_b": "COC(=O)c1cccnc1O", "delta_h_a_to_b_kcal_per_mol": -29.4, "delta_g_a_to_b_kcal_per_mol": -28.2}
{"tautomer_a": "COC(=O)c1ccc[nH]c1=O", "tautomer_b": "COC(=O)c1cccnc1O", "delta_h_a_to_b_kcal_per_mol": -5.4, "delta_g_a_to_b_kcal_per_mol": -4.8}
{"tautomer_a": "CNC(O)C(=N)c1ccc(Cl)cc1", "tautomer_b": "CNC(=O)C(N)c1ccc(Cl)cc1", "delta_h_a_to_b_kcal_per_mol": -20.7, "delta_g_a_to_b_kcal_per_mol": -21.6}
{"tautomer_a": "CNC(O)=C(N)c1ccc(Cl)cc1", "tautomer_b": "CNC(=O)C(N)c1ccc(Cl)cc1", "delta_h_a_to_b_kcal_per_mol": -23.9, "delta_g_a_to_b_kcal_per_mol": -24.2}
{"tautomer_a": "CN=C(O)C(N)c1ccc(Cl)cc1", "tautomer_b": "CNC(=O)C(N)c1ccc(Cl)cc1", "delta_h_a_to_b_kcal_per_mol": -13.7, "delta_g_a_to_b_kcal_per_mol": -13.9}
{"tautomer_a": "C=C(O)CN=CCOC(C)=O", "tautomer_b": "CC(=O)CN=CCOC(C)=O", "delta_h_a_to_b_kcal_per_mol": -11.4, "delta_g_a_to_b_kcal_per_mol": -11.4}
{"tautomer_a": "C=C(O)CN=CCOC(=C)O", "tautomer_b": "CC(=O)CN=CCOC(C)=O", "delta_h_a_to_b_kcal_per_mol": -38.6, "delta_g_a_to_b_kcal_per_mol": -38.8}
{"tautomer_a": "C=C(O)OCC=NC=C(C)O", "tautomer_b": "CC(=O)CN=CCOC(C)=O", "delta_h_a_to_b_kcal_per_mol": -27.7, "delta_g_a_to_b_kcal_per_mol": -28.4}
{"tautomer_a": "CC(=O)OCC=NC=C(C)O", "tautomer_b": "CC(=O)CN=CCOC(C)=O", "delta_h_a_to_b_kcal_per_mol": -1.8, "delta_g_a_to_b_kcal_per_mol": -1.8}